Calculated conformers (gas phase, atoms numbered as in the SMILES, hydrogens last, from a machine-learned potential, ±0.4 kJ/mol)

N[C@]1(F)C[C@@H](S(N)(=O)=O)CN1:

{"conformer": "1", "shape": "H12-N1-C2-F3 66°; C4-C5-S6-N7 60°; C5-S6-N7-H17 68°", "energy_above_the_lowest_kj_per_mol": 0.0}
{"conformer": "2", "shape": "H12-N1-C2-F3 179°; C4-C5-S6-N7 176°; C5-S6-N7-H17 114°", "energy_above_the_lowest_kj_per_mol": 3.3}
{"conformer": "3", "shape": "H12-N1-C2-F3 -54°; C4-C5-S6-N7 178°; C5-S6-N7-H17 115°", "energy_above_the_lowest_kj_per_mol": 3.5}
{"conformer": "4", "shape": "H12-N1-C2-F3 49°; C4-C5-S6-N7 -66°; C5-S6-N7-H17 120°", "energy_above_the_lowest_kj_per_mol": 3.6}
{"conformer": "5", "shape": "H12-N1-C2-F3 -55°; C4-C5-S6-N7 -63°; C5-S6-N7-H17 -115°", "energy_above_the_lowest_kj_per_mol": 3.8}

C=C[C@H](OC/C=C\SC)C(=C)C:

{"conformer": "1", "shape": "C1-C2-C3-O4 -130°; C2-C3-O4-C5 163°; C3-O4-C5-C6 -72°; O4-C5-C6-C7 118°; C6-C7-S8-C9 -157°", "energy_above_the_lowest_kj_per_mol": 0.0}
{"conformer": "2", "shape": "C1-C2-C3-O4 -116°; C2-C3-O4-C5 79°; C3-O4-C5-C6 76°; O4-C5-C6-C7 -126°; C6-C7-S8-C9 163°", "energy_above_the_lowest_kj_per_mol": 0.2}
{"conformer": "3", "shape": "C1-C2-C3-O4 12°; C2-C3-O4-C5 82°; C3-O4-C5-C6 74°; O4-C5-C6-C7 -122°; C6-C7-S8-C9 161°", "energy_above_the_lowest_kj_per_mol": 1.3}
{"conformer": "4", "shape": "C1-C2-C3-O4 -123°; C2-C3-O4-C5 70°; C3-O4-C5-C6 178°; O4-C5-C6-C7 147°; C6-C7-S8-C9 -156°", "energy_above_the_lowest_kj_per_mol": 2.4}
{"conformer": "5", "shape": "C1-C2-C3-O4 -131°; C2-C3-O4-C5 171°; C3-O4-C5-C6 -176°; O4-C5-C6-C7 -147°; C6-C7-S8-C9 157°", "energy_above_the_lowest_kj_per_mol": 2.6}

CC(=O)N[C@H]1CNCNC[C@H](/N=N/C(=O)c2c[nH]c(O)n2)C1:

{"conformer": "1", "shape": "C1-C2-N4-C5 174°; C2-N4-C5-C6 80°; C10-C11-N12-N13 153°; N12-N13-C14-O15 105°; N13-C14-C16-C17 179°; hydrogen bond O20-H···O3 1.67 Å", "energy_above_the_lowest_kj_per_mol": 0.0}
{"conformer": "2", "shape": "C1-C2-N4-C5 177°; C2-N4-C5-C6 152°; C10-C11-N12-N13 124°; N12-N13-C14-O15 89°; N13-C14-C16-C17 -175°", "energy_above_the_lowest_kj_per_mol": 29.1}
{"conformer": "3", "shape": "C1-C2-N4-C5 -15°; C2-N4-C5-C6 169°; C10-C11-N12-N13 115°; N12-N13-C14-O15 53°; N13-C14-C16-C17 -6°", "energy_above_the_lowest_kj_per_mol": 35.2}
{"conformer": "4", "shape": "C1-C2-N4-C5 178°; C2-N4-C5-C6 73°; C10-C11-N12-N13 117°; N12-N13-C14-O15 -95°; N13-C14-C16-C17 177°", "energy_above_the_lowest_kj_per_mol": 37.6}
{"conformer": "5", "shape": "C1-C2-N4-C5 -179°; C2-N4-C5-C6 150°; C10-C11-N12-N13 136°; N12-N13-C14-O15 -95°; N13-C14-C16-C17 -3°", "energy_above_the_lowest_kj_per_mol": 37.9}

CC(=O)N[C@H]1CNCNC[C@@H](/N=N/C(=O)c2c[nH]c(O)n2)C1:

{"conformer": "1", "shape": "C1-C2-N4-C5 -32°; C2-N4-C5-C6 158°; C10-C11-N12-N13 -140°; N12-N13-C14-O15 -91°; N13-C14-C16-C17 176°; hydrogen bond O20-H···O3 1.71 Å", "energy_above_the_lowest_kj_per_mol": 0.0}
{"conformer": "2", "shape": "C1-C2-N4-C5 176°; C2-N4-C5-C6 161°; C10-C11-N12-N13 -123°; N12-N13-C14-O15 -93°; N13-C14-C16-C17 -4°", "energy_above_the_lowest_kj_per_mol": 11.3}
{"conformer": "3", "shape": "C1-C2-N4-C5 179°; C2-N4-C5-C6 76°; C10-C11-N12-N13 -99°; N12-N13-C14-O15 98°; N13-C14-C16-C17 -176°", "energy_above_the_lowest_kj_per_mol": 21.1}
{"conformer": "4", "shape": "C1-C2-N4-C5 178°; C2-N4-C5-C6 161°; C10-C11-N12-N13 95°; N12-N13-C14-O15 92°; N13-C14-C16-C17 3°", "energy_above_the_lowest_kj_per_mol": 23.0}
{"conformer": "5", "shape": "C1-C2-N4-C5 180°; C2-N4-C5-C6 76°; C10-C11-N12-N13 -110°; N12-N13-C14-O15 93°; N13-C14-C16-C17 6°", "energy_above_the_lowest_kj_per_mol": 26.3}

CC(=O)N[C@H]1CNCNC[C@@H](/N=N\C(=O)c2c[nH]c(O)n2)C1:

{"conformer": "1", "shape": "C1-C2-N4-C5 168°; C2-N4-C5-C6 150°; C10-C11-N12-N13 -151°; N12-N13-C14-O15 -98°; N13-C14-C16-C17 -170°", "energy_above_the_lowest_kj_per_mol": 0.0}
{"conformer": "2", "shape": "C1-C2-N4-C5 178°; C2-N4-C5-C6 74°; C10-C11-N12-N13 -137°; N12-N13-C14-O15 -73°; N13-C14-C16-C17 2°", "energy_above_the_lowest_kj_per_mol": 14.3}
{"conformer": "3", "shape": "C1-C2-N4-C5 -10°; C2-N4-C5-C6 151°; C10-C11-N12-N13 -135°; N12-N13-C14-O15 -76°; N13-C14-C16-C17 4°", "energy_above_the_lowest_kj_per_mol": 14.4}

O=[N+]([O-])CO/C=C/c1ccc(F)cc1:

{"conformer": "1", "shape": "O1-N2-C4-O5 164°; N2-C4-O5-C6 -75°; C4-O5-C6-C7 6°; C6-C7-C8-C9 -153°", "energy_above_the_lowest_kj_per_mol": 0.0}
{"conformer": "2", "shape": "O1-N2-C4-O5 9°; N2-C4-O5-C6 -78°; C4-O5-C6-C7 -171°; C6-C7-C8-C9 -155°", "energy_above_the_lowest_kj_per_mol": 2.8}
{"conformer": "3", "shape": "O1-N2-C4-O5 174°; N2-C4-O5-C6 78°; C4-O5-C6-C7 -173°; C6-C7-C8-C9 -158°", "energy_above_the_lowest_kj_per_mol": 3.7}
{"conformer": "4", "shape": "O1-N2-C4-O5 -9°; N2-C4-O5-C6 79°; C4-O5-C6-C7 -178°; C6-C7-C8-C9 13°", "energy_above_the_lowest_kj_per_mol": 3.8}